Conformers, computed (isolated molecules, atoms numbered as in the SMILES, hydrogens last, machine-learned potential, ±0.004 eV)

CC(=O)[C@]1(C#N)C[C@@](NO)(N(C)CN)C[C@@](Cl)(OC(F)(F)F)N1

conformer,shape,energy above the lowest (eV)
1,C1-C2-C4-C5 72°; C7-C8-N9-O10 -172°; C8-N9-O10-H30 111°; C7-C8-N11-C12 -179°; C8-N11-C13-N14 -60°; C2 on C4 axial; C5 on C4 equatorial; N9 on C8 axial; N11 on C8 equatorial; Cl17 on C16 axial; O18 on C16 equatorial; hydrogen bond N9-H···N14 2.17 Å,0.000
2,C1-C2-C4-C5 53°; C7-C8-N9-O10 45°; C8-N9-O10-H30 88°; C7-C8-N11-C12 44°; C8-N11-C13-N14 159°,0.103
3,C1-C2-C4-C5 47°; C7-C8-N9-O10 45°; C8-N9-O10-H30 125°; C7-C8-N11-C12 -43°; C8-N11-C13-N14 -155°; hydrogen bond N23-H···O3 2.05 Å,0.147
4,C1-C2-C4-C5 45°; C7-C8-N9-O10 35°; C8-N9-O10-H30 126°; C7-C8-N11-C12 -73°; C8-N11-C13-N14 -92°; hydrogen bond N23-H···O3 2.06 Å,0.154
5,C1-C2-C4-C5 -91°; C7-C8-N9-O10 175°; C8-N9-O10-H30 -37°; C7-C8-N11-C12 82°; C8-N11-C13-N14 -156°; hydrogen bond O10-H···N11 2.07 Å,0.173

O=C=C/C=C\CC(=O)O

conformer,shape,energy above the lowest (eV)
1,C2-C3-C4-C5 -175°; C4-C5-C6-C7 -77°; C5-C6-C7-O8 97°; C6-C7-O9-H15 177°,0.000
2,C2-C3-C4-C5 179°; C4-C5-C6-C7 -174°; C5-C6-C7-O8 -1°; C6-C7-O9-H15 180°,0.019
3,C2-C3-C4-C5 174°; C4-C5-C6-C7 92°; C5-C6-C7-O8 93°; C6-C7-O9-H15 177°,0.026

CCO[C@H](c1nc[nH]n1)c1cnn[nH]1

conformer,shape,energy above the lowest (eV)
1,C1-C2-O3-C4 180°; C2-O3-C4-C5 -69°; O3-C4-C5-N6 -68°; O3-C4-C10-C11 -102°,0.000
2,C1-C2-O3-C4 -178°; C2-O3-C4-C5 72°; O3-C4-C5-N6 -86°; O3-C4-C10-C11 -78°; hydrogen bond N14-H···N6 2.16 Å,0.030
3,C1-C2-O3-C4 176°; C2-O3-C4-C5 -81°; O3-C4-C5-N6 -177°; O3-C4-C10-C11 -16°; hydrogen bond N14-H···N6 2.27 Å,0.069
4,C1-C2-O3-C4 73°; C2-O3-C4-C5 -101°; O3-C4-C5-N6 -68°; O3-C4-C10-C11 -100°; hydrogen bond N14-H···N6 2.29 Å,0.099
5,C1-C2-O3-C4 -109°; C2-O3-C4-C5 64°; O3-C4-C5-N6 -88°; O3-C4-C10-C11 -74°; hydrogen bond N14-H···N6 2.15 Å,0.106

C[S@](=O)C/N=C/c1ccc(Cl)cc1

conformer,shape,energy above the lowest (eV)
1,C1-S2-C4-N5 55°; S2-C4-N5-C6 81°; N5-C6-C7-C8 0°,0.000
2,C1-S2-C4-N5 180°; S2-C4-N5-C6 -90°; N5-C6-C7-C8 0°,0.073
3,C1-S2-C4-N5 -63°; S2-C4-N5-C6 -102°; N5-C6-C7-C8 4°,0.079

NCCC(O)(O)[N+](=O)[O-]

conformer,shape,energy above the lowest (eV)
1,H10-N1-C2-C3 74°; N1-C2-C3-C4 60°; C2-C3-C4-O5 -40°; C3-C4-O5-H16 11°; C3-C4-O6-H17 -169°; hydrogen bond O5-H···N1 1.77 Å,0.000
2,H10-N1-C2-C3 81°; N1-C2-C3-C4 58°; C2-C3-C4-O5 -60°; C3-C4-O5-H16 36°; C3-C4-O6-H17 158°; hydrogen bond O5-H···N1 1.84 Å,0.052
3,H10-N1-C2-C3 71°; N1-C2-C3-C4 -178°; C2-C3-C4-O5 -56°; C3-C4-O5-H16 133°; C3-C4-O6-H17 156°; hydrogen bond O5-H···O8 1.88 Å,0.230

COB(OC)c1c(N)nc(N)c([N+](=O)[O-])c1C=O

conformer,shape,energy above the lowest (eV)
1,C1-O2-B3-O4 -177°; O2-B3-O4-C5 -7°; O2-B3-C6-C7 -117°; C6-C7-N8-H25 -170°; N9-C10-N11-H27 -4°; hydrogen bond N8-H···O4 2.16 Å; hydrogen bond N11-H···O14 1.93 Å,0.000
2,C1-O2-B3-O4 13°; O2-B3-O4-C5 -172°; O2-B3-C6-C7 -96°; C6-C7-N8-H25 17°; N9-C10-N11-H27 176°; hydrogen bond N11-H···O15 1.93 Å,0.032
3,C1-O2-B3-O4 13°; O2-B3-O4-C5 -173°; O2-B3-C6-C7 -99°; C6-C7-N8-H25 168°; N9-C10-N11-H27 -1°; hydrogen bond N11-H···O14 1.93 Å,0.053
4,C1-O2-B3-O4 -169°; O2-B3-O4-C5 -177°; O2-B3-C6-C7 71°; C6-C7-N8-H25 -15°; N9-C10-N11-H27 177°; hydrogen bond N11-H···O14 1.93 Å,0.129